**Calculated acidities (isolated molecules, 298.15 K, ±1.9 kJ/mol)**

CSc1ccc(N)o1

{"ion_formed": "CSc1ccc([NH-])o1", "atom": "N", "deprotonation_enthalpy_kj_per_mol": 1490.9}

CSc1ccc(O)o1

{"ion_formed": "CSc1ccc([O-])o1", "atom": "O", "deprotonation_enthalpy_kj_per_mol": 1391.2}